Electron affinities of radicals, calculated (isolated molecules, 298.15 K, ±2 kJ/mol):

radical: anion; electron affinity (kJ/mol)
- C=CC[N]C=CC1CO1: C=CC[N-]C=CC1CO1; 156.9